Geometry (calculated, gas phase, Å, at the energy minimum):

17
C9H5N3
H -2.3998 -0.1168 0.9795
N 1.8927 -0.0672 -0.6605
C 0.4448 1.7452 -1.3297
H 1.9983 -2.2640 0.7604
C -0.0106 -2.2731 1.5153
H 0.0994 -3.1875 2.0811
H 2.5058 1.4364 -1.8935
C -1.4197 -0.5765 0.9177
H 0.3383 2.6561 -1.8989
C -0.6017 1.2400 -0.5995
C 1.0383 -1.7711 0.7912
C -0.4129 0.0385 0.1319
C -1.8692 1.9121 -0.5751
C 1.6736 1.0453 -1.3216
N -2.8953 2.4475 -0.5512
C 0.8556 -0.5753 0.0656
N -1.2375 -1.6894 1.5874

Structure: N#Cc1ccnc2ccncc12

30
C10H12F3N5
H 0.3379 0.7880 0.4517
N 2.5730 -1.0069 1.0304
N 2.8980 -0.1645 1.9649
C -1.6109 0.8792 -2.2816
H -0.0669 -1.2460 2.8835
H 1.3880 -3.2968 0.2738
H 1.1692 0.6859 -1.0896
C 1.8807 -0.1264 2.8736
C 0.7231 -2.4436 0.3748
H 1.3105 -1.7263 -1.4151
C 0.1897 0.6206 -0.6133
C 1.9153 0.6950 4.0346
C -0.7620 1.6539 -1.2419
C -0.9760 -0.5078 -2.3629
C 0.8890 -0.9890 2.4659
H -1.6377 1.3907 -3.2398
H -0.2019 -2.7596 0.8541
N 1.9145 1.3494 4.9891
C -0.4294 -0.7446 -0.9596
F -2.5369 3.1226 -0.7435
H -0.2074 2.4686 -1.7034
C -1.6321 2.3011 -0.1979
H -1.2656 -0.9465 -0.2830
H -0.1372 -0.5079 -3.0643
F -2.3144 1.3897 0.5211
H -2.6394 0.7960 -1.9318
H -1.6708 -1.2839 -2.6755
N 1.3650 -1.5119 1.3240
F -0.9162 3.0211 0.6721
N 0.4509 -1.9001 -0.9104

Structure: N#Cc1cn(CN[C@@H]2CC[C@@H](C(F)(F)F)C2)nn1